Conformers (calculated, isolated molecules, atoms numbered as in the SMILES, hydrogens last, from a machine-learned potential, ±0.4 kJ/mol)

**COC(=O)CNS(=O)(=O)CC(=O)OC**

conformer	shape	energy above the lowest (kJ/mol)
1	C1-O2-C3-O4 6°; O2-C3-C5-N6 176°; C3-C5-N6-S7 -94°; C5-N6-S7-O8 179°; N6-S7-C10-C11 -87°	0.00
2	C1-O2-C3-O4 0°; O2-C3-C5-N6 179°; C3-C5-N6-S7 140°; C5-N6-S7-O8 -15°; N6-S7-C10-C11 -70°	6.42
3	C1-O2-C3-O4 -1°; O2-C3-C5-N6 174°; C3-C5-N6-S7 86°; C5-N6-S7-O8 24°; N6-S7-C10-C11 -73°	7.04
4	C1-O2-C3-O4 -1°; O2-C3-C5-N6 -23°; C3-C5-N6-S7 -173°; C5-N6-S7-O8 179°; N6-S7-C10-C11 -63°	12.32

**COC(=O)CNS(=O)(=O)CCN**

conformer	shape	energy above the lowest (kJ/mol)
1	C1-O2-C3-O4 0°; O2-C3-C5-N6 -178°; C3-C5-N6-S7 87°; C5-N6-S7-O8 25°; N6-S7-C10-C11 -68°; hydrogen bond N6-H···N12 2.13 Å	0.00
2	C1-O2-C3-O4 0°; O2-C3-C5-N6 -175°; C3-C5-N6-S7 96°; C5-N6-S7-O8 47°; N6-S7-C10-C11 177°; hydrogen bond N12-H···O8 2.28 Å	13.23
3	C1-O2-C3-O4 1°; O2-C3-C5-N6 -180°; C3-C5-N6-S7 -82°; C5-N6-S7-O8 -138°; N6-S7-C10-C11 67°; hydrogen bond N12-H···O8 2.25 Å	15.80
4	C1-O2-C3-O4 1°; O2-C3-C5-N6 -175°; C3-C5-N6-S7 96°; C5-N6-S7-O8 46°; N6-S7-C10-C11 -176°	19.61

**COC(=O)CNS(=O)(=O)CN(C)C**

conformer	shape	energy above the lowest (kJ/mol)
1	C1-O2-C3-O4 0°; O2-C3-C5-N6 176°; C3-C5-N6-S7 139°; C5-N6-S7-O8 -13°; N6-S7-C10-N11 -174°	0.00
2	C1-O2-C3-O4 5°; O2-C3-C5-N6 26°; C3-C5-N6-S7 70°; C5-N6-S7-O8 -150°; N6-S7-C10-N11 -61°	0.64
3	C1-O2-C3-O4 -1°; O2-C3-C5-N6 -164°; C3-C5-N6-S7 83°; C5-N6-S7-O8 -146°; N6-S7-C10-N11 78°	2.09
4	C1-O2-C3-O4 5°; O2-C3-C5-N6 24°; C3-C5-N6-S7 69°; C5-N6-S7-O8 -12°; N6-S7-C10-N11 78°	5.08

**COC(=O)CNS(=O)(=O)CNC(C)=O**

conformer	shape	energy above the lowest (kJ/mol)
1	C1-O2-C3-O4 1°; O2-C3-C5-N6 31°; C3-C5-N6-S7 100°; C5-N6-S7-O8 41°; N6-S7-C10-N11 72°	0.00
2	C1-O2-C3-O4 0°; O2-C3-C5-N6 -179°; C3-C5-N6-S7 -96°; C5-N6-S7-O8 -173°; N6-S7-C10-N11 56°; hydrogen bond N11-H···O4 2.08 Å	3.15
3	C1-O2-C3-O4 0°; O2-C3-C5-N6 -22°; C3-C5-N6-S7 -175°; C5-N6-S7-O8 47°; N6-S7-C10-N11 -64°	6.53
4	C1-O2-C3-O4 1°; O2-C3-C5-N6 -176°; C3-C5-N6-S7 -144°; C5-N6-S7-O8 16°; N6-S7-C10-N11 176°	13.27
5	C1-O2-C3-O4 5°; O2-C3-C5-N6 37°; C3-C5-N6-S7 73°; C5-N6-S7-O8 -45°; N6-S7-C10-N11 66°	14.59

**COC(=O)CNS(=O)(=O)CS**

conformer	shape	energy above the lowest (kJ/mol)
1	C1-O2-C3-O4 0°; O2-C3-C5-N6 176°; C3-C5-N6-S7 85°; C5-N6-S7-O8 27°; N6-S7-C10-S11 -59°	0.00
2	C1-O2-C3-O4 -1°; O2-C3-C5-N6 175°; C3-C5-N6-S7 88°; C5-N6-S7-O8 159°; N6-S7-C10-S11 -56°	1.86
3	C1-O2-C3-O4 3°; O2-C3-C5-N6 74°; C3-C5-N6-S7 90°; C5-N6-S7-O8 -180°; N6-S7-C10-S11 -57°	5.82
4	C1-O2-C3-O4 4°; O2-C3-C5-N6 21°; C3-C5-N6-S7 69°; C5-N6-S7-O8 -8°; N6-S7-C10-S11 -62°	9.28

**COC(=O)CNS(=O)(=O)CS(C)(=O)=O**

conformer	shape	energy above the lowest (kJ/mol)
1	C1-O2-C3-O4 -1°; O2-C3-C5-N6 172°; C3-C5-N6-S7 84°; C5-N6-S7-O8 157°; N6-S7-C10-S11 -61°; hydrogen bond N6-H···O14 2.07 Å	0.00
2	C1-O2-C3-O4 6°; O2-C3-C5-N6 -4°; C3-C5-N6-S7 99°; C5-N6-S7-O8 173°; N6-S7-C10-S11 84°	0.72
3	C1-O2-C3-O4 0°; O2-C3-C5-N6 23°; C3-C5-N6-S7 176°; C5-N6-S7-O8 -42°; N6-S7-C10-S11 63°; hydrogen bond N6-H···O13 2.23 Å	1.84
4	C1-O2-C3-O4 -8°; O2-C3-C5-N6 -76°; C3-C5-N6-S7 -43°; C5-N6-S7-O8 61°; N6-S7-C10-S11 -62°	7.21
5	C1-O2-C3-O4 -2°; O2-C3-C5-N6 -3°; C3-C5-N6-S7 -74°; C5-N6-S7-O8 122°; N6-S7-C10-S11 -68°	8.03